**Tautomeric equilibria (computed, isolated molecules, 298.15 K, machine-learned potential, ±0.4 kcal/mol)**

tautomer A: tautomer B; ΔH (A to B) (kcal/mol); ΔG (A to B) (kcal/mol)
C#CC=C(O)CC#C: C#CCC(=O)CC#C; -2.1; -2.2